# Computed conformers (isolated molecules, atoms numbered as in the SMILES, hydrogens last, from a machine-learned potential, ±0.1 kcal/mol)

## NC/C=C/[C@@H]1C[C@H]1CC(=O)O

conformer: shape, energy above the lowest (kcal/mol)
1: H12-N1-C2-C3 -54°; N1-C2-C3-C4 118°; C3-C4-C5-C6 104°; C6-C7-C8-C9 159°; C7-C8-C9-O10 11°, 0.00
2: H12-N1-C2-C3 -58°; N1-C2-C3-C4 0°; C3-C4-C5-C6 105°; C6-C7-C8-C9 159°; C7-C8-C9-O10 9°, 0.12
3: H12-N1-C2-C3 59°; N1-C2-C3-C4 1°; C3-C4-C5-C6 -23°; C6-C7-C8-C9 152°; C7-C8-C9-O10 1°, 0.13
4: H12-N1-C2-C3 -63°; N1-C2-C3-C4 -116°; C3-C4-C5-C6 -22°; C6-C7-C8-C9 152°; C7-C8-C9-O10 2°, 0.17
5: H12-N1-C2-C3 66°; N1-C2-C3-C4 5°; C3-C4-C5-C6 104°; C6-C7-C8-C9 159°; C7-C8-C9-O10 8°, 0.45

## NC/C=C\[C@@H]1C[C@@H]1CC(=O)O

1: H12-N1-C2-C3 -58°; N1-C2-C3-C4 -111°; C3-C4-C5-C6 -175°; C6-C7-C8-C9 -149°; C7-C8-C9-O10 -3°; hydrogen bond N1-H···O10 2.27 Å, 0.00
2: H12-N1-C2-C3 180°; N1-C2-C3-C4 -7°; C3-C4-C5-C6 180°; C6-C7-C8-C9 -149°; C7-C8-C9-O10 -7°; hydrogen bond N1-H···O10 2.20 Å, 0.87
3: H12-N1-C2-C3 -64°; N1-C2-C3-C4 -117°; C3-C4-C5-C6 140°; C6-C7-C8-C9 -29°; C7-C8-C9-O10 60°; hydrogen bond O11-H···N1 1.85 Å, 1.49
4: H12-N1-C2-C3 -65°; N1-C2-C3-C4 125°; C3-C4-C5-C6 -52°; C6-C7-C8-C9 -154°; C7-C8-C9-O10 4°, 2.33

## NC/C=C\[C@@H]1C[C@H]1CC(=O)O

1: H12-N1-C2-C3 -61°; N1-C2-C3-C4 -95°; C3-C4-C5-C6 -164°; C6-C7-C8-C9 146°; C7-C8-C9-O10 -1°; hydrogen bond N1-H···O10 2.29 Å, 0.00
2: H12-N1-C2-C3 -54°; N1-C2-C3-C4 -19°; C3-C4-C5-C6 -164°; C6-C7-C8-C9 150°; C7-C8-C9-O10 -7°; hydrogen bond N1-H···O10 2.26 Å, 1.18
3: H12-N1-C2-C3 69°; N1-C2-C3-C4 86°; C3-C4-C5-C6 136°; C6-C7-C8-C9 150°; C7-C8-C9-O10 89°, 1.93
4: H12-N1-C2-C3 -177°; N1-C2-C3-C4 -122°; C3-C4-C5-C6 123°; C6-C7-C8-C9 -90°; C7-C8-C9-O10 -13°, 2.86
5: H12-N1-C2-C3 -178°; N1-C2-C3-C4 -131°; C3-C4-C5-C6 -51°; C6-C7-C8-C9 154°; C7-C8-C9-O10 5°, 3.03